Reaction enthalpies from bond strengths (calculated, isolated molecules, 298.15 K, bond dissociation enthalpies in kJ/mol, machine-learned potential, ±2 kJ/mol)

Oc1cccc(NCF)c1 + Cl → Oc1cc(NCF)ccc1Cl + [H][H]
Broken: C-H in Oc1cccc(NCF)c1 478.1, Cl-H in Cl 431.1
Formed: C-Cl in Oc1cc(NCF)ccc1Cl 416.3, H-H in [H][H] 435.4
ΔH = 909.2 - 851.7 = 57.5 kJ/mol

CP(C)N1CCCCC1 + ClCl → CP(CCl)N1CCCCC1 + Cl
Broken: C-H in CP(C)N1CCCCC1 406.8, Cl-Cl in ClCl 242.0
Formed: C-Cl in CP(CCl)N1CCCCC1 330.9, H-Cl in Cl 431.1
ΔH = 648.8 - 762.0 = -113.2 kJ/mol